Conformers, calculated (isolated molecules, atoms numbered as in the SMILES, hydrogens last, machine-learned potential, ±0.004 eV):

C(=C\[C@@H]1CCS[C@@H]2C[C@H]3OCNC[C@@H]3[C@H]12)/[C@H]1CCCCCOC1:

| conformer | shape | energy above the lowest (eV) |
| --- | --- | --- |
| 1 | C1-C2-C3-C4 -139°; C2-C1-C16-C17 120° | 0.000 |
| 2 | C1-C2-C3-C4 -132°; C2-C1-C16-C17 -14° | 0.037 |
| 3 | C1-C2-C3-C4 -125°; C2-C1-C16-C17 -10° | 0.039 |
| 4 | C1-C2-C3-C4 0°; C2-C1-C16-C17 123° | 0.063 |
| 5 | C1-C2-C3-C4 0°; C2-C1-C16-C17 118° | 0.097 |

CCCC[C@@H](C)C(C)(C)C:

| conformer | shape | energy above the lowest (eV) |
| --- | --- | --- |
| 1 | C1-C2-C3-C4 179°; C2-C3-C4-C5 173°; C3-C4-C5-C6 60°; C4-C5-C7-C8 176° | 0.000 |
| 2 | C1-C2-C3-C4 58°; C2-C3-C4-C5 56°; C3-C4-C5-C6 58°; C4-C5-C7-C8 -63° | 0.019 |
| 3 | C1-C2-C3-C4 64°; C2-C3-C4-C5 169°; C3-C4-C5-C6 59°; C4-C5-C7-C8 57° | 0.022 |
| 4 | C1-C2-C3-C4 -180°; C2-C3-C4-C5 -180°; C3-C4-C5-C6 132°; C4-C5-C7-C8 171° | 0.052 |
| 5 | C1-C2-C3-C4 180°; C2-C3-C4-C5 171°; C3-C4-C5-C6 -66°; C4-C5-C7-C8 41° | 0.070 |

Nc1cccc(F)c1/C=N/O:

| conformer | shape | energy above the lowest (eV) |
| --- | --- | --- |
| 1 | H12-N1-C2-C3 18°; C6-C8-C9-N10 -178°; C9-N10-O11-H18 179°; hydrogen bond N1-H···N10 1.98 Å | 0.000 |
| 2 | H12-N1-C2-C3 16°; C6-C8-C9-N10 -40°; C9-N10-O11-H18 -179° | 0.272 |

CCOC(=O)[C@@H](N)C1CC1:

| conformer | shape | energy above the lowest (eV) |
| --- | --- | --- |
| 1 | C1-C2-O3-C4 -180°; C2-O3-C4-O5 -2°; O3-C4-C6-N7 166°; C4-C6-N7-H17 -86°; C4-C6-C8-C9 -161° | 0.000 |
| 2 | C1-C2-O3-C4 -83°; C2-O3-C4-O5 -3°; O3-C4-C6-N7 146°; C4-C6-N7-H17 160°; C4-C6-C8-C9 85° | 0.009 |
| 3 | C1-C2-O3-C4 179°; C2-O3-C4-O5 -1°; O3-C4-C6-N7 147°; C4-C6-N7-H17 159°; C4-C6-C8-C9 86° | 0.009 |
| 4 | C1-C2-O3-C4 84°; C2-O3-C4-O5 0°; O3-C4-C6-N7 -45°; C4-C6-N7-H17 59°; C4-C6-C8-C9 79° | 0.058 |
| 5 | C1-C2-O3-C4 -178°; C2-O3-C4-O5 1°; O3-C4-C6-N7 -157°; C4-C6-N7-H17 -42°; C4-C6-C8-C9 87° | 0.063 |